Calculated conformers of N#Cc1nc2cc(CCc3cc[nH]n3)ncc2s1 (isolated molecules, atoms numbered as in the SMILES, hydrogens last, ±0.1 kcal/mol):

conformer: shape | energy above the lowest (kcal/mol)
1: C6-C7-C8-C9 100°; C7-C8-C9-C10 -59°; C8-C9-C10-C11 115° | 0.00
2: C6-C7-C8-C9 94°; C7-C8-C9-C10 -62°; C8-C9-C10-C11 -73° | 0.45
3: C6-C7-C8-C9 97°; C7-C8-C9-C10 -61°; C8-C9-C10-C11 -71° | 0.45